Isomers (calculated, gas phase, 298.15 K)

**C14H26N4O2 (±1.3 kJ/mol)**

isomer	enthalpy above the lowest of these (kJ/mol)
C[C@H]1CCC[C@H]1NC(=O)N[C@H]1NC[C@H]2NCCC[C@@H]2O1	29.4
C[C@H]1CCC[C@H]1NC(=O)N[C@H]1NC[C@H]2NCCC[C@H]2O1	21.0
C[C@H]1CCC[C@H]1NC(=O)N[C@@H]1NC[C@@H]2NCCC[C@@H]2O1	5.1
C[C@H]1CCC[C@H]1NC(=O)N[C@@H]1NC[C@H]2NCCC[C@@H]2O1	0.0

**C18H21N5O (±1.4 kJ/mol)**

isomer	enthalpy above the lowest of these (kJ/mol)
OCc1c[nH]nc1NCc1ccc(C#C[C@H]2CC[C@H]3N[C@@H]3C2)cn1	156.9
OCc1c[nH]nc1NCc1ccc(C#C[C@H]2CC[C@H]3N[C@H]3C2)cn1	9.7
OCc1c[nH]nc1NCc1ccc(C#C[C@H]2CC[C@@H]3N[C@@H]3C2)cn1	0.0

**C6H7F3O (±0.8 kJ/mol)**

isomer	enthalpy above the lowest of these (kJ/mol)
O=C[C@H](/C=C\CF)C(F)F	3.8
O=C[C@H](/C=C/CF)C(F)F	0.0

**C8H8ClF3N6O2 (±1.3 kJ/mol)**

isomer	enthalpy above the lowest of these (kJ/mol)
O=[N+]([O-])[C@]12CN[C@@H](Cl)C[C@]1(C(F)(F)F)Nc1[nH]nnc12	55.4
O=[N+]([O-])[C@]12CN[C@H](Cl)C[C@]1(C(F)(F)F)Nc1[nH]nnc12	51.5
O=[N+]([O-])[C@]12CN[C@@H](Cl)C[C@@]1(C(F)(F)F)Nc1[nH]nnc12	4.7
O=[N+]([O-])[C@]12CN[C@H](Cl)C[C@@]1(C(F)(F)F)Nc1[nH]nnc12	0.0

**C8H7NO (±1.9 kJ/mol)**

isomer	enthalpy above the lowest of these (kJ/mol)
C#Cc1nc(C2CC2)co1	220.0
C=Cc1ccc(C=O)nc1	0.0

**C9H16N2O2 (±1 kJ/mol)**

isomer	enthalpy above the lowest of these (kJ/mol)
C=C[C@H](NC(C)=O)O/C=C\N(C)C	6.8
C=C[C@H](NC(C)=O)O/C=C/N(C)C	0.0

**C15H15Cl (±1.1 kJ/mol)**

isomer	enthalpy above the lowest of these (kJ/mol)
Clc1ccc(/C=C/C=C\C=C\C2CC2)cc1	6.8
Clc1ccc(/C=C/C=C\C=C/C2CC2)cc1	6.3
Clc1ccc(/C=C/C=C/C=C/C2CC2)cc1	0.9
Clc1ccc(/C=C/C=C/C=C\C2CC2)cc1	0.0

**C5H7ClO2 (±0.8 kJ/mol)**

isomer	enthalpy above the lowest of these (kJ/mol)
O=C/C=C\OCCCl	13.7
O=C/C=C/OCCCl	0.0